Calculated reaction enthalpies from bond strengths (isolated molecules, 298.15 K, bond dissociation enthalpies in kJ/mol, machine-learned potential, ±2 kJ/mol)

CCC=COc1ccccc1 + hydrogen chloride, Cl -> CCC=COc1cccc(Cl)c1 + hydrogen, [H][H]: ΔH 62.2 kJ/mol
  broken: C-H in CCC=COc1ccccc1 470.7, Cl-H in hydrogen chloride, Cl 431.1
  formed: C-Cl in CCC=COc1cccc(Cl)c1 404.2, H-H in hydrogen, [H][H] 435.4

COC(N)C(=O)OCC=O + hydrogen, [H][H] -> acetaldehyde, CC=O + COC(N)C(=O)O: ΔH -84.1 kJ/mol
  broken: C-O in COC(N)C(=O)OCC=O 340.3, H-H in hydrogen, [H][H] 435.4
  formed: C-H in acetaldehyde, CC=O 398.6, O-H in COC(N)C(=O)O 461.2

CC(=O)Oc1ccc(C(F)(F)F)cc1 + hydrogen bromide, Br -> CC(=O)Oc1ccc(Br)cc1 + fluoroform, FC(F)F: ΔH 38.9 kJ/mol
  broken: C-C in CC(=O)Oc1ccc(C(F)(F)F)cc1 464.5, Br-H in hydrogen bromide, Br 364.7
  formed: C-Br in CC(=O)Oc1ccc(Br)cc1 344.2, C-H in fluoroform, FC(F)F 446.1